**Conformers of N#C[C@](O)(CC(F)F)c1ccc(C(F)(F)F)cc1, computed (gas phase, atoms numbered as in the SMILES, hydrogens last, ±0.4 kJ/mol)**

conformer	shape	relative energy (kJ/mol)
1	C2-C3-O4-H19 -74°; C2-C3-C5-C6 53°; C3-C5-C6-F7 59°; C2-C3-C9-C10 -142°; C11-C12-C13-F14 153°	0.0
2	C2-C3-O4-H19 61°; C2-C3-C5-C6 64°; C3-C5-C6-F7 -71°; C2-C3-C9-C10 -158°; C11-C12-C13-F14 -81°	5.0
3	C2-C3-O4-H19 71°; C2-C3-C5-C6 -54°; C3-C5-C6-F7 177°; C2-C3-C9-C10 12°; C11-C12-C13-F14 151°	5.7
4	C2-C3-O4-H19 64°; C2-C3-C5-C6 60°; C3-C5-C6-F7 80°; C2-C3-C9-C10 -160°; C11-C12-C13-F14 -87°	8.2
5	C2-C3-O4-H19 -80°; C2-C3-C5-C6 174°; C3-C5-C6-F7 -78°; C2-C3-C9-C10 47°; C11-C12-C13-F14 178°	9.1